Electron affinities of radicals, calculated (isolated molecules, 298.15 K, from a machine-learned potential, ±3 kJ/mol)

{"radical": "C[N]c1ccc(OCF)c(CN(C)C(=O)N(C=O)C2CCC2)c1O", "anion": "C[N-]c1ccc(OCF)c(CN(C)C(=O)N(C=O)C2CCC2)c1O", "electron_affinity_kj_per_mol": 192.8}
{"radical": "CNc1ccc(OCF)c(CN(C)C(=O)N(C=O)C2CCC2)c1[O]", "anion": "CNc1ccc(OCF)c(CN(C)C(=O)N(C=O)C2CCC2)c1[O-]", "electron_affinity_kj_per_mol": 247.0}